Torsional profiles of FC(F)/C=C/c1ccccc1 (calculated, isolated molecules, the rest relaxed at each angle, atoms numbered as in the SMILES, hydrogens last, ±0.1 kcal/mol):

| F1-C2-C4-C5 angle (degrees) | energy (kcal/mol) |
| --- | --- |
| 0 | 0.8 |
| 60 | 2.3 |
| 120 | 0.0 |
| 180 | 2.3 |
| 240 | 0.0 |
| 300 | 2.3 |